Electron affinities of radicals, calculated (gas phase, 298.15 K, ±2 kJ/mol)

radical: anion; electron affinity (kJ/mol)
- [CH2]C(=O)OC1=CC([SiH3])C1: [CH2-]C(=O)OC1=CC([SiH3])C1; 213.1